**Isomers of C14H13NO3 (computed, gas phase, 298.15 K, from a machine-learned potential, ±0.03 eV)**

isomer: ΔH relative to the lowest isomer listed (eV)
O=[N+]([O-])c1ccc([C@H](O)Cc2ccccc2)cc1: 1.148
C=C(CO/C=C/C(=O)OC)c1ccc(C#N)cc1: 0.000